Conformers of O=C(C[C@@H]1CCCNCS1)[C@@]12CCCC[C@H]1SCNC2 (calculated, isolated molecules, atoms numbered as in the SMILES, hydrogens last, from a machine-learned potential, ±0.1 kcal/mol)

conformer  shape                                                                                                                                                                                relative energy (kcal/mol)
1          O1-C2-C3-C4 -26°; C2-C3-C4-C5 72°; O1-C2-C11-C12 40°; C2 on C11 axial; C20 on C11 equatorial; S17 on C16 equatorial; C2 on C11 axial; C12 on C11 equatorial; C15 on C16 equatorial   0.00
2          O1-C2-C3-C4 -22°; C2-C3-C4-C5 -66°; O1-C2-C11-C12 40°; C2 on C11 axial; C20 on C11 equatorial; S17 on C16 equatorial; C2 on C11 axial; C12 on C11 equatorial; C15 on C16 equatorial  0.74
3          O1-C2-C3-C4 14°; C2-C3-C4-C5 -168°; O1-C2-C11-C12 16°; C2 on C11 axial; C20 on C11 equatorial; S17 on C16 equatorial; C2 on C11 axial; C12 on C11 equatorial; C15 on C16 equatorial  0.86
4          O1-C2-C3-C4 80°; C2-C3-C4-C5 -58°; O1-C2-C11-C12 48°; C2 on C11 axial; C20 on C11 equatorial; S17 on C16 equatorial; C2 on C11 axial; C12 on C11 equatorial; C15 on C16 equatorial   1.21
5          O1-C2-C3-C4 -10°; C2-C3-C4-C5 -71°; O1-C2-C11-C12 24°                                                                                                                                3.94